## Torsional energies, calculated (isolated molecules, the rest relaxed at each angle, atoms numbered as in the SMILES, hydrogens last, ±0.4 kJ/mol)

### O/C=C/O

| C2-C3-O4-H8 angle (degrees) | energy (kJ/mol) |
| --- | --- |
| 0 | 0.1 |
| 30 | 1.3 |
| 60 | 5.4 |
| 90 | 4.9 |
| 120 | 1.7 |
| 150 | 0.0 |
| 180 | 0.9 |
| 210 | 0.0 |
| 240 | 1.7 |
| 270 | 4.9 |
| 300 | 5.4 |
| 330 | 1.3 |

### N#Cc1ccc(/C=C/C2CC2)cc1

| C5-C6-C7-C8 angle (degrees) | energy (kJ/mol) |
| --- | --- |
| 0 | 0.3 |
| 30 | 0.7 |
| 60 | 8.5 |
| 90 | 15.6 |
| 120 | 8.4 |
| 150 | 0.7 |
| 180 | 0.3 |
| 210 | 0.7 |
| 240 | 8.4 |
| 270 | 15.6 |
| 300 | 8.5 |
| 330 | 0.7 |